## Geometry, computed (gas phase, Å, at the energy minimum)

### CC(=O)c1ccncc1/N=N/[C@@]1([Si](C)(C)C)CCOC1, C14H21N3O2Si

Rotational constants (GHz): 0.487, 0.216, 0.173

41
CC(=O)c1ccncc1/N=N/[C@@]1([Si](C)(C)C)CCOC1
C -1.3182 -3.3069 0.9213
C -0.0930 -3.8759 0.2659
O 0.4313 -4.9000 0.6480
C 0.4550 -3.2030 -0.9671
C 0.8864 -4.0164 -2.0109
C 1.3603 -3.4355 -3.1782
N 1.4585 -2.1138 -3.3580
C 1.0601 -1.3362 -2.3562
C 0.5355 -1.8237 -1.1571
N 0.2171 -0.9422 -0.0844
N -0.2810 0.1355 -0.4643
C -0.5257 1.1149 0.6031
Si 0.7552 2.5063 0.3342
C 0.4056 3.8857 1.5424
C 2.4452 1.7804 0.6367
C 0.5984 3.1349 -1.4127
C -1.9856 1.5608 0.4502
C -2.7221 0.4117 1.1322
O -1.8456 -0.0785 2.1496
C -0.5605 0.5305 2.0069
H -1.7006 -4.0273 1.6381
H -2.0744 -3.0873 0.1662
H -1.0902 -2.3671 1.4236
H 0.8448 -5.0900 -1.8994
H 1.6847 -4.0530 -4.0050
H 1.1727 -0.2675 -2.4828
H -0.5727 4.3358 1.3710
H 1.1532 4.6715 1.4184
H 0.4496 3.5506 2.5788
H 2.5426 1.4099 1.6583
H 2.6465 0.9478 -0.0393
H 3.2205 2.5318 0.4792
H 1.2971 3.9545 -1.5885
H -0.4079 3.5078 -1.6092
H 0.8089 2.3488 -2.1375
H -2.2686 1.6865 -0.5929
H -2.1534 2.4961 0.9846
H -2.9239 -0.3941 0.4210
H -3.6598 0.7166 1.5937
H -0.4493 1.3255 2.7501
H 0.2033 -0.2257 2.1702

### CCO[C@@H](C)C[C@@H](c1nnc([Si](C)(C)C)[nH]1)[C@H](N)O[C@H](C)O, C14H30N4O3Si

Rotational constants (GHz): 0.292, 0.182, 0.123

52
CCO[C@@H](C)C[C@@H](c1nnc([Si](C)(C)C)[nH]1)[C@H](N)O[C@H](C)O
C -2.4087 1.5986 2.9228
C -1.3336 0.6813 3.4547
O -0.6460 0.1274 2.3446
C 0.5288 -0.6156 2.6814
C 0.1925 -1.9226 3.3799
C 1.3266 -0.8210 1.4012
C 0.5568 -1.5298 0.2639
C 0.0477 -0.5570 -0.7511
N 0.2078 -0.6053 -2.0523
N -0.4587 0.4752 -2.5951
C -1.0067 1.1511 -1.6047
Si -2.0141 2.7157 -1.8276
C -1.1402 4.1036 -0.9360
C -3.6929 2.4418 -1.0577
C -2.1325 3.0301 -3.6514
N -0.7031 0.5214 -0.4261
C 1.3896 -2.6169 -0.4120
N 1.4841 -3.7658 0.4586
O 2.6558 -2.0688 -0.7490
C 3.1259 -2.3837 -2.0531
C 4.6280 -2.4773 -2.0022
O 2.7822 -1.4010 -2.9707
H -1.9708 2.4057 2.3356
H -2.9710 2.0401 3.7435
H -3.1025 1.0430 2.2931
H -0.6244 1.2311 4.0825
H -1.7780 -0.1111 4.0613
H 1.1311 0.0027 3.3582
H -0.3961 -2.5751 2.7370
H -0.3596 -1.7531 4.3021
H 1.1143 -2.4427 3.6401
H 1.6896 0.1425 1.0446
H 2.2172 -1.3966 1.6558
H -0.3151 -2.0362 0.6831
H -1.0100 3.8750 0.1235
H -1.7134 5.0295 -1.0061
H -0.1533 4.2825 -1.3632
H -4.3209 3.3266 -1.1739
H -4.2049 1.6011 -1.5264
H -3.6121 2.2327 0.0106
H -2.6253 2.1981 -4.1536
H -2.6974 3.9411 -3.8542
H -1.1392 3.1331 -4.0868
H -0.9450 0.7567 0.5273
H 0.8763 -2.9346 -1.3207
H 2.0707 -3.5435 1.2542
H 1.9443 -4.5224 -0.0306
H 2.6844 -3.3498 -2.3390
H 4.9367 -3.2874 -1.3447
H 5.0173 -2.6516 -3.0025
H 5.0272 -1.5372 -1.6274
H 1.8407 -1.1812 -2.8413

### CC(=O)O/C=C/C[SiH3], C5H10O2Si

Rotational constants (GHz): 5.405, 0.555, 0.541

18
CC(=O)O/C=C/C[SiH3]
C -2.2623 1.8248 -2.4229
C -1.5006 1.7823 -1.1351
O -1.2865 2.7149 -0.4102
O -1.0708 0.5172 -0.8876
C -0.3410 0.3160 0.2711
C 0.0538 -0.9125 0.5865
C 0.8863 -1.2203 1.7902
Si 2.6113 -1.7871 1.3090
H -2.5969 2.8385 -2.6091
H -3.1139 1.1504 -2.3657
H -1.6244 1.4843 -3.2357
H -0.1415 1.2058 0.8484
H -0.2114 -1.7273 -0.0769
H 0.9665 -0.3438 2.4357
H 0.4206 -2.0124 2.3816
H 3.3826 -2.1737 2.5078
H 2.5088 -2.9547 0.4101
H 3.3194 -0.7024 0.6028

### CC(=O)O/C=C\C[SiH3], C5H10O2Si

Rotational constants (GHz): 3.425, 0.764, 0.684

18
CC(=O)O/C=C\C[SiH3]
C 3.0491 0.4710 -0.5280
C 2.1158 0.6815 0.6230
O 2.3526 1.3049 1.6201
O 0.9327 0.0508 0.3883
C -0.0354 0.1415 1.3732
C -1.2184 -0.4343 1.1773
C -1.6221 -1.1629 -0.0640
Si -2.4879 -0.0048 -1.2627
H 3.2907 -0.5874 -0.6061
H 2.5667 0.7703 -1.4555
H 3.9530 1.0465 -0.3672
H 0.2542 0.6865 2.2560
H -1.9430 -0.3238 1.9721
H -0.7498 -1.5850 -0.5639
H -2.2957 -1.9857 0.1786
H -1.5649 1.0753 -1.6600
H -3.6713 0.5927 -0.6123
H -2.9261 -0.7372 -2.4689

### C[Si](C)(C)[C@@H]1CC[C@@H]1c1ccncc1, C12H19NSi

Rotational constants (GHz): 0.969, 0.457, 0.395

33
C[Si](C)(C)[C@@H]1CC[C@@H]1c1ccncc1
C 0.2144 1.7812 -1.4818
Si 0.7935 0.0077 -1.3818
C 2.2611 -0.2266 -2.5187
C -0.5856 -1.1253 -1.9452
C 1.4141 -0.4317 0.3425
C 1.6483 -1.9588 0.5427
C 0.3060 -2.0272 1.2990
C 0.4184 -0.5119 1.5495
C -0.7859 0.3766 1.5859
C -2.0717 -0.0623 1.2894
C -3.1252 0.8475 1.3054
N -2.9902 2.1418 1.5952
C -1.7542 2.5565 1.8963
C -0.6434 1.7272 1.9077
H -0.7336 1.9273 -0.9638
H 0.0751 2.0695 -2.5256
H 0.9434 2.4650 -1.0437
H 2.6588 -1.2407 -2.4550
H 1.9792 -0.0449 -3.5571
H 3.0681 0.4638 -2.2682
H -0.2961 -2.1763 -1.8961
H -0.8396 -0.9033 -2.9837
H -1.4889 -0.9904 -1.3501
H 2.2895 0.1962 0.5328
H 1.7512 -2.5806 -0.3462
H 2.4914 -2.1527 1.2047
H -0.5069 -2.2607 0.6133
H 0.2367 -2.6760 2.1694
H 0.9918 -0.3473 2.4654
H -2.2669 -1.0980 1.0505
H -4.1294 0.5160 1.0722
H -1.6531 3.6068 2.1387
H 0.3294 2.1317 2.1563

### CC(=O)c1ccnc(C=O)c1, C8H7NO2

Rotational constants (GHz): 1.927, 0.791, 0.563

18
CC(=O)c1ccnc(C=O)c1
C -1.5910 0.6091 2.1813
C -0.1666 0.1533 2.0262
O 0.5564 -0.0297 2.9817
C 0.3599 -0.0801 0.6382
C 1.6768 -0.5090 0.4783
C 2.1641 -0.7283 -0.8024
N 1.4329 -0.5493 -1.9064
C 0.1747 -0.1372 -1.7418
C -0.6064 0.0481 -2.9955
O -1.7561 0.4201 -3.0118
C -0.4091 0.1110 -0.5017
H -1.7517 1.5471 1.6499
H -2.2725 -0.1276 1.7559
H -1.8046 0.7419 3.2364
H 2.2950 -0.6651 1.3501
H 3.1817 -1.0612 -0.9540
H -0.0464 -0.1847 -3.9142
H -1.4372 0.4416 -0.4703